**Computed proton affinity by substituent (isolated molecules, 298.15 K, machine-learned potential, ±0.02 eV)**

{"substituent": "cyano", "molecule": "N#CC(N)CBr", "product": "N#CC([NH3+])CBr", "proton_affinity_ev": 8.664}
{"substituent": "4-nitrophenyl", "molecule": "NC(CBr)c1ccc([N+](=O)[O-])cc1", "product": "[NH3+]C(CBr)c1ccc([N+](=O)[O-])cc1", "proton_affinity_ev": 9.143}
{"substituent": "fluoromethyl", "molecule": "NC(CF)CBr", "product": "[NH3+]C(CF)CBr", "proton_affinity_ev": 9.265}
{"substituent": "H", "molecule": "NCCBr", "product": "[NH3+]CCBr", "proton_affinity_ev": 9.304}
{"substituent": "carbamoyl", "molecule": "NC(=O)C(N)CBr", "product": "NC(=O)C([NH3+])CBr", "proton_affinity_ev": 9.372}
{"substituent": "phenyl", "molecule": "NC(CBr)c1ccccc1", "product": "[NH3+]C(CBr)c1ccccc1", "proton_affinity_ev": 9.509}
{"substituent": "allyl", "molecule": "C=CCC(N)CBr", "product": "C=CCC([NH3+])CBr", "proton_affinity_ev": 9.561}
{"substituent": "benzyl", "molecule": "NC(CBr)Cc1ccccc1", "product": "[NH3+]C(CBr)Cc1ccccc1", "proton_affinity_ev": 9.656}
{"substituent": "aminomethyl", "molecule": "NCC(N)CBr", "product": "NCC([NH3+])CBr", "proton_affinity_ev": 9.796}
{"substituent": "2-hydroxyethyl", "molecule": "NC(CBr)CCO", "product": "[NH3+]C(CBr)CCO", "proton_affinity_ev": 9.835}